**Calculated isomers (gas phase, 298.15 K)**

C9H15NO2S (±0.01 eV)

isomer: relative enthalpy (eV)
- CS[C@@H]1CCC(=O)[C@@H](NC(C)=O)C1: 0.000
- CS[C@@H]1CCC(=O)[C@H](NC(C)=O)C1: 0.048

C10H5N3 (±0.02 eV)

- N#Cc1ccc2c(C#N)c[nH]c2c1: 0.000
- N#Cc1cc2cccc(C#N)c2[nH]1: 0.090
- C#Cc1nc2ccc(C#N)cc2[nH]1: 1.401

C12H11ClO3 (±0.011 eV)

- C=C(CO/C=C/C(=O)O)c1ccc(Cl)cc1: 0.000
- C=C(CO/C=C\C(=O)O)c1ccc(Cl)cc1: 0.160

C5H10N4O2Si (±0.01 eV)

- C[Si](C)(C)/C(=N\O)c1nnno1: 0.000
- C[Si](C)(C)/C(=N/O)c1nnno1: 0.004

C11H10ClNO2 (±0.011 eV)

- O=C(C[C@@H]1CO1)/N=C/c1ccc(Cl)cc1: 0.000
- O=C(C[C@@H]1CO1)/N=C\c1ccc(Cl)cc1: 0.102

C10H15NS (±0.01 eV)

- C/N=C(\Cc1cccs1)C(C)C: 0.000
- C/N=C(/Cc1cccs1)C(C)C: 0.036

C7H8ClFO2S (±0.01 eV)

- COC(=O)[C@@H]1[C@@H]2SC[C@H](Cl)[C@]12F: 0.000
- COC(=O)[C@@H]1[C@@H]2SC[C@@H](Cl)[C@]12F: 0.009

C12H13NO (±0.01 eV)

- C=CCC(=O)/N=C/c1ccc(C)cc1: 0.000
- C=CCC(=O)/N=C\c1ccc(C)cc1: 0.126